Calculated electron affinities of radicals (isolated molecules, 298.15 K, machine-learned potential, ±2 kJ/mol)

| radical | anion | electron affinity (kJ/mol) |
| --- | --- | --- |
| [NH]c1ccc(C2CC3CCCC2C3)cc1 | [NH-]c1ccc(C2CC3CCCC2C3)cc1 | 153.4 |
| [CH2]S(=O)(=O)OC[Si](C)(C)C | [CH2-]S(=O)(=O)OC[Si](C)(C)C | 237.7 |